Geometry (computed, isolated molecules, Å, at the energy minimum)

30
C9H17FO2S
H 3.121 0.495 1.127
C -2.720 -0.268 -2.273
O -2.681 -2.031 -0.403
H 0.955 1.748 1.244
H 3.496 -0.404 -0.324
F -0.870 1.713 -1.467
H -2.726 0.800 -2.444
C 1.883 -1.220 0.819
C 1.912 1.005 -0.565
H 2.644 1.728 -0.926
S -2.546 -0.607 -0.548
H 0.817 2.819 -0.122
H 0.789 -1.620 2.631
C 0.794 -0.867 1.842
C 0.799 1.768 0.167
H 1.506 0.533 -1.463
C -0.608 1.300 -0.148
H -1.287 -0.299 2.013
H 2.604 -1.884 1.296
H 1.454 -1.797 -0.005
H -1.013 -1.838 1.235
H -0.222 -0.704 -0.827
C 2.667 -0.024 0.277
H -1.339 1.806 0.483
H 1.056 0.068 2.336
H -3.672 -0.723 -2.539
O -3.417 0.270 0.183
C -0.843 -0.197 -0.086
C -0.641 -0.817 1.301
H -1.912 -0.754 -2.812

Structure: CS(=O)(=O)[C@@H]1CCCCCC[C@H]1F

26
C12H11ClO2
H 0.397 -1.984 -2.683
C 1.537 -0.718 -1.261
C -1.640 2.007 0.422
C 2.612 -2.757 -0.828
C 1.015 -1.069 -2.650
H -2.912 3.733 0.569
C -1.185 0.835 1.036
H -1.285 2.277 -0.563
C 0.552 0.229 -0.646
C -0.200 -0.060 0.419
H 4.200 -3.437 -1.967
C -1.695 0.508 2.295
C -2.617 1.326 2.937
C -2.560 2.832 1.048
Cl -4.189 3.515 3.091
H -0.064 -1.022 0.897
H 3.524 -1.806 -2.507
O 1.207 -0.380 -3.618
H 2.602 -3.612 -0.168
C -3.041 2.486 2.307
H 2.513 -0.234 -1.367
O 1.634 -1.881 -0.470
H -1.361 -0.398 2.782
C 3.485 -2.643 -1.828
H 0.477 1.181 -1.158
H -3.004 1.069 3.912

Structure: C=CO[C@@H](C=O)/C=C/c1ccc(Cl)cc1

27
C11H11NO4
C -2.895 -1.279 -0.766
H 3.052 1.731 -0.860
C 1.142 1.494 0.330
O 3.424 -1.200 1.453
C -1.200 0.720 0.262
H -0.926 1.287 -1.791
O 1.647 2.204 -0.543
H -1.688 -0.109 2.179
H 4.340 -1.369 1.154
C 4.147 0.316 -0.182
O 5.176 -0.325 -0.131
H -3.616 -2.488 -2.229
C -0.267 1.782 0.791
C -2.680 -1.165 0.608
C 1.785 0.347 0.951
H -0.296 1.789 1.881
C -1.418 0.602 -1.112
H 1.191 -0.189 1.679
C -1.840 -0.180 1.109
C -2.253 -0.379 -1.622
H -0.538 2.770 0.423
O 3.972 1.335 -0.972
N -3.784 -2.226 -1.272
C 3.032 -0.141 0.750
H -3.177 -1.847 1.285
H -3.914 -3.033 -0.685
H -2.415 -0.449 -2.689

Structure: Nc1ccc(CC(=O)/C=C(/O)C(=O)O)cc1